Calculated electron affinities of radicals (gas phase, 298.15 K, ±2 kJ/mol):

radical	anion	electron affinity (kJ/mol)
CS[CH]C(=O)C=CCc1ccccc1	CS[CH-]C(=O)C=CCc1ccccc1	199
CSCC=CC(=O)[CH]C(C)(C)C	CSCC=CC(=O)[CH-]C(C)(C)C	218
CSCC=CC(=O)[CH]C#N	CSCC=CC(=O)[CH-]C#N	298